Conformers, computed (gas phase, atoms numbered as in the SMILES, hydrogens last, from a machine-learned potential, ±0.4 kJ/mol)

**C=C[C@H](O/C=C/C(C)=O)C(=C)C**

| conformer | shape | energy above the lowest (kJ/mol) |
| --- | --- | --- |
| 1 | C1-C2-C3-O4 143°; C2-C3-O4-C5 164°; C3-O4-C5-C6 0°; C5-C6-C7-C8 -1°; C2-C3-C10-C11 -101° | 0.0 |
| 2 | C1-C2-C3-O4 7°; C2-C3-O4-C5 81°; C3-O4-C5-C6 -5°; C5-C6-C7-C8 179°; C2-C3-C10-C11 -108° | 0.6 |
| 3 | C1-C2-C3-O4 7°; C2-C3-O4-C5 81°; C3-O4-C5-C6 -5°; C5-C6-C7-C8 1°; C2-C3-C10-C11 -109° | 0.7 |
| 4 | C1-C2-C3-O4 -127°; C2-C3-O4-C5 165°; C3-O4-C5-C6 0°; C5-C6-C7-C8 0°; C2-C3-C10-C11 -105° | 1.8 |
| 5 | C1-C2-C3-O4 9°; C2-C3-O4-C5 80°; C3-O4-C5-C6 -5°; C5-C6-C7-C8 1°; C2-C3-C10-C11 10° | 3.8 |

**C=C[C@H](O/C=C/C(C)=O)OC(F)(F)F**

| conformer | shape | energy above the lowest (kJ/mol) |
| --- | --- | --- |
| 1 | C1-C2-C3-O4 132°; C2-C3-O4-C5 -58°; C3-O4-C5-C6 -178°; C5-C6-C7-C8 -179°; C2-C3-O10-C11 -150° | 0.0 |
| 2 | C1-C2-C3-O4 132°; C2-C3-O4-C5 -59°; C3-O4-C5-C6 -180°; C5-C6-C7-C8 0°; C2-C3-O10-C11 -151° | 0.6 |
| 3 | C1-C2-C3-O4 -129°; C2-C3-O4-C5 171°; C3-O4-C5-C6 174°; C5-C6-C7-C8 -1°; C2-C3-O10-C11 -108° | 2.9 |
| 4 | C1-C2-C3-O4 -123°; C2-C3-O4-C5 86°; C3-O4-C5-C6 -5°; C5-C6-C7-C8 0°; C2-C3-O10-C11 -150° | 3.7 |
| 5 | C1-C2-C3-O4 -9°; C2-C3-O4-C5 169°; C3-O4-C5-C6 174°; C5-C6-C7-C8 1°; C2-C3-O10-C11 -108° | 4.0 |

**C=C[C@H](O/C=C\C(C)=O)OC(F)(F)F**

| conformer | shape | energy above the lowest (kJ/mol) |
| --- | --- | --- |
| 1 | C1-C2-C3-O4 -16°; C2-C3-O4-C5 -66°; C3-O4-C5-C6 -179°; C5-C6-C7-C8 3°; C2-C3-O10-C11 -154° | 0.0 |
| 2 | C1-C2-C3-O4 -126°; C2-C3-O4-C5 169°; C3-O4-C5-C6 173°; C5-C6-C7-C8 -1°; C2-C3-O10-C11 -107° | 0.9 |
| 3 | C1-C2-C3-O4 -9°; C2-C3-O4-C5 167°; C3-O4-C5-C6 170°; C5-C6-C7-C8 -1°; C2-C3-O10-C11 -109° | 1.9 |
| 4 | C1-C2-C3-O4 -11°; C2-C3-O4-C5 137°; C3-O4-C5-C6 175°; C5-C6-C7-C8 -3°; C2-C3-O10-C11 -149° | 2.6 |
| 5 | C1-C2-C3-O4 -117°; C2-C3-O4-C5 80°; C3-O4-C5-C6 179°; C5-C6-C7-C8 0°; C2-C3-O10-C11 -154° | 5.6 |

**C=C[C@H](O/C=C/C(C)=O)SC**

| conformer | shape | energy above the lowest (kJ/mol) |
| --- | --- | --- |
| 1 | C1-C2-C3-O4 6°; C2-C3-O4-C5 161°; C3-O4-C5-C6 3°; C5-C6-C7-C8 -176°; C2-C3-S10-C11 59° | 0.0 |
| 2 | C1-C2-C3-O4 6°; C2-C3-O4-C5 167°; C3-O4-C5-C6 174°; C5-C6-C7-C8 176°; C2-C3-S10-C11 61° | 1.0 |
| 3 | C1-C2-C3-O4 6°; C2-C3-O4-C5 160°; C3-O4-C5-C6 2°; C5-C6-C7-C8 -1°; C2-C3-S10-C11 59° | 1.3 |
| 4 | C1-C2-C3-O4 -6°; C2-C3-O4-C5 -70°; C3-O4-C5-C6 -180°; C5-C6-C7-C8 0°; C2-C3-S10-C11 -172° | 3.3 |
| 5 | C1-C2-C3-O4 -131°; C2-C3-O4-C5 81°; C3-O4-C5-C6 -2°; C5-C6-C7-C8 1°; C2-C3-S10-C11 -176° | 6.8 |

**C=C[C@H](O/C=C\C(C)=O)SC**

| conformer | shape | energy above the lowest (kJ/mol) |
| --- | --- | --- |
| 1 | C1-C2-C3-O4 9°; C2-C3-O4-C5 170°; C3-O4-C5-C6 175°; C5-C6-C7-C8 0°; C2-C3-S10-C11 63° | 0.0 |
| 2 | C1-C2-C3-O4 -6°; C2-C3-O4-C5 -69°; C3-O4-C5-C6 -179°; C5-C6-C7-C8 -1°; C2-C3-S10-C11 -173° | 4.9 |
| 3 | C1-C2-C3-O4 140°; C2-C3-O4-C5 -62°; C3-O4-C5-C6 -179°; C5-C6-C7-C8 -1°; C2-C3-S10-C11 -174° | 6.7 |
| 4 | C1-C2-C3-O4 8°; C2-C3-O4-C5 79°; C3-O4-C5-C6 -176°; C5-C6-C7-C8 -1°; C2-C3-S10-C11 -169° | 7.3 |
| 5 | C1-C2-C3-O4 -126°; C2-C3-O4-C5 170°; C3-O4-C5-C6 -179°; C5-C6-C7-C8 0°; C2-C3-S10-C11 60° | 7.4 |

**C=C[C@H](O/C=C/C(C)=O)c1ccc(Cl)cc1**

| conformer | shape | energy above the lowest (kJ/mol) |
| --- | --- | --- |
| 1 | C1-C2-C3-O4 129°; C2-C3-O4-C5 163°; C3-O4-C5-C6 3°; C5-C6-C7-C8 -176°; C2-C3-C10-C11 -95° | 0.0 |
| 2 | C1-C2-C3-O4 -123°; C2-C3-O4-C5 166°; C3-O4-C5-C6 3°; C5-C6-C7-C8 -178°; C2-C3-C10-C11 -89° | 0.9 |
| 3 | C1-C2-C3-O4 0°; C2-C3-O4-C5 166°; C3-O4-C5-C6 2°; C5-C6-C7-C8 -179°; C2-C3-C10-C11 81° | 1.2 |
| 4 | C1-C2-C3-O4 -123°; C2-C3-O4-C5 165°; C3-O4-C5-C6 1°; C5-C6-C7-C8 -2°; C2-C3-C10-C11 -95° | 1.5 |
| 5 | C1-C2-C3-O4 4°; C2-C3-O4-C5 81°; C3-O4-C5-C6 -6°; C5-C6-C7-C8 177°; C2-C3-C10-C11 -129° | 4.6 |